Bond strengths (computed, isolated molecules, 298.15 K, some bonds left out, machine-learned potential, ±0.5 kcal/mol)

**3-isopropylpyridine (CC(C)c1cccnc1)**

bond  radicals formed                          bond dissociation enthalpy (kcal/mol)
C-H   CC(C)c1c[c]cnc1 + hydrogen atom ([H])    112.8
C-H   CC(C)c1[c]ccnc1 + hydrogen atom ([H])    111.3
C-H   CC(C)c1cc[c]nc1 + hydrogen atom ([H])    107.4
C-H   CC(C)c1[c]nccc1 + hydrogen atom ([H])    106.3
C-H   [CH2]C(C)c1cccnc1 + hydrogen atom ([H])  101.7
C-C   isopropyl radical (C[CH]C) + [c]1cccnc1  101.4
C-H   C[C](C)c1cccnc1 + hydrogen atom ([H])    87.2
C-C   methyl radical ([CH3]) + C[CH]c1cccnc1   76.7

**3-ethylpyridine (CCc1cccnc1)**

bond  radicals formed                         bond dissociation enthalpy (kcal/mol)
C-H   CCc1c[c]cnc1 + hydrogen atom ([H])      112.9
C-H   CCc1[c]ccnc1 + hydrogen atom ([H])      111.7
C-H   CCc1cc[c]nc1 + hydrogen atom ([H])      107.4
C-H   CCc1[c]nccc1 + hydrogen atom ([H])      106.8
C-C   ethyl radical ([CH2]C) + [c]1cccnc1     102.8
C-H   [CH2]Cc1cccnc1 + hydrogen atom ([H])    101.7
C-H   C[CH]c1cccnc1 + hydrogen atom ([H])     87.4
C-C   methyl radical ([CH3]) + [CH2]c1cccnc1  77.8

**CCc1ncccc1O**

bond  radicals formed                          bond dissociation enthalpy (kcal/mol)
C-H   CCc1nc[c]cc1O + hydrogen atom ([H])      113.1
C-H   CCc1ncc[c]c1O + hydrogen atom ([H])      112.6
C-O   CCc1[c]cccn1 + hydroxyl radical ([OH])   110.6
C-H   CCc1n[c]ccc1O + hydrogen atom ([H])      108.2
C-H   [CH2]Cc1ncccc1O + hydrogen atom ([H])    100.3
C-C   ethyl radical ([CH2]C) + Oc1[c]nccc1     97.5
O-H   CCc1ncccc1[O] + hydrogen atom ([H])      86.3
C-C   methyl radical ([CH3]) + [CH2]c1ncccc1O  78.3

**2-dimethylaminopyridine (CN(C)c1ccccn1)**

bond  radicals formed                          bond dissociation enthalpy (kcal/mol)
C-H   CN(C)c1cc[c]cn1 + hydrogen atom ([H])    114.6
C-H   CN(C)c1c[c]ccn1 + hydrogen atom ([H])    111.6
C-H   CN(C)c1[c]cccn1 + hydrogen atom ([H])    111.1
C-H   CN(C)c1ccc[c]n1 + hydrogen atom ([H])    106.6
C-N   C[N]C + [c]1ccccn1                       95.9
C-H   [CH2]N(C)c1ccccn1 + hydrogen atom ([H])  90.4
C-N   methyl radical ([CH3]) + C[N]c1ccccn1    73.9

**3-dimethylaminopyridine (CN(C)c1cccnc1)**

bond  radicals formed                          bond dissociation enthalpy (kcal/mol)
C-H   CN(C)c1c[c]cnc1 + hydrogen atom ([H])    112.4
C-H   CN(C)c1[c]ccnc1 + hydrogen atom ([H])    110.7
C-H   CN(C)c1cc[c]nc1 + hydrogen atom ([H])    108.3
C-H   CN(C)c1[c]nccc1 + hydrogen atom ([H])    104.2
C-N   C[N]C + [c]1cccnc1                       94.6
C-H   [CH2]N(C)c1cccnc1 + hydrogen atom ([H])  90.2
C-N   methyl radical ([CH3]) + C[N]c1cccnc1    70.0

**2-methoxymethylpyridine (COCc1ccccn1)**

bond  radicals formed                         bond dissociation enthalpy (kcal/mol)
C-H   COCc1[c]cccn1 + hydrogen atom ([H])     114.4
C-H   COCc1cc[c]cn1 + hydrogen atom ([H])     113.5
C-H   COCc1c[c]ccn1 + hydrogen atom ([H])     111.8
C-H   COCc1ccc[c]n1 + hydrogen atom ([H])     107.3
C-H   [CH2]OCc1ccccn1 + hydrogen atom ([H])   96.6
C-C   [CH2]OC + [c]1ccccn1                    95.9
C-H   CO[CH]c1ccccn1 + hydrogen atom ([H])    83.7
C-O   methyl radical ([CH3]) + [O]Cc1ccccn1   83.3
C-O   methoxy radical (C[O]) + [CH2]c1ccccn1  74.5

**3-methoxypyridine (COc1cccnc1)**

bond  radicals formed                       bond dissociation enthalpy (kcal/mol)
C-H   COc1c[c]cnc1 + hydrogen atom ([H])    112.6
C-H   COc1[c]ccnc1 + hydrogen atom ([H])    112.0
C-H   COc1cc[c]nc1 + hydrogen atom ([H])    108.0
C-H   COc1[c]nccc1 + hydrogen atom ([H])    105.4
C-O   methoxy radical (C[O]) + [c]1cccnc1   101.4
C-H   [CH2]Oc1cccnc1 + hydrogen atom ([H])  97.8
C-O   methyl radical ([CH3]) + [O]c1cccnc1  65.7

**COc1ncccc1C**

bond  radicals formed                        bond dissociation enthalpy (kcal/mol)
C-H   COc1nc[c]cc1C + hydrogen atom ([H])    114.3
C-H   COc1ncc[c]c1C + hydrogen atom ([H])    112.4
C-H   COc1n[c]ccc1C + hydrogen atom ([H])    108.3
C-C   COc1[c]cccn1 + methyl radical ([CH3])  106.0
C-O   methoxy radical (C[O]) + Cc1[c]nccc1   104.7
C-H   [CH2]Oc1ncccc1C + hydrogen atom ([H])  98.4
C-H   [CH2]c1cccnc1OC + hydrogen atom ([H])  89.5
C-O   methyl radical ([CH3]) + Cc1cccnc1[O]  71.7